Conformers (calculated, isolated molecules, atoms numbered as in the SMILES, hydrogens last, ±0.1 kcal/mol)

NNc1ccc2c(c1)SCCC2

conformer: shape, energy above the lowest (kcal/mol)
1: H13-N1-N2-C3 33°; N1-N2-C3-C4 -158°, 0.00
2: H13-N1-N2-C3 33°; N1-N2-C3-C4 26°, 0.33
3: H13-N1-N2-C3 -150°; N1-N2-C3-C4 -160°, 1.35
4: H13-N1-N2-C3 149°; N1-N2-C3-C4 -24°, 1.42

O=C(/C=C/CBr)Cc1ccccc1

1: O1-C2-C3-C4 -175°; C3-C4-C5-Br6 118°; O1-C2-C7-C8 102°; C2-C7-C8-C9 -51°, 0.00
2: O1-C2-C3-C4 177°; C3-C4-C5-Br6 -119°; O1-C2-C7-C8 103°; C2-C7-C8-C9 127°, 0.24
3: O1-C2-C3-C4 -5°; C3-C4-C5-Br6 115°; O1-C2-C7-C8 -115°; C2-C7-C8-C9 63°, 0.28
4: O1-C2-C3-C4 8°; C3-C4-C5-Br6 -114°; O1-C2-C7-C8 120°; C2-C7-C8-C9 -60°, 0.32
5: O1-C2-C3-C4 1°; C3-C4-C5-Br6 117°; O1-C2-C7-C8 120°; C2-C7-C8-C9 -57°, 0.40

O=C(/C=C\CBr)Cc1ccccc1

1: O1-C2-C3-C4 -18°; C3-C4-C5-Br6 -127°; O1-C2-C7-C8 -109°; C2-C7-C8-C9 60°, 0.00
2: O1-C2-C3-C4 19°; C3-C4-C5-Br6 120°; O1-C2-C7-C8 109°; C2-C7-C8-C9 114°, 0.00
3: O1-C2-C3-C4 -16°; C3-C4-C5-Br6 -121°; O1-C2-C7-C8 118°; C2-C7-C8-C9 113°, 0.13
4: O1-C2-C3-C4 13°; C3-C4-C5-Br6 121°; O1-C2-C7-C8 -121°; C2-C7-C8-C9 58°, 0.13